Computed conformers (isolated molecules, atoms numbered as in the SMILES, hydrogens last, ±0.004 eV)

CCO[C@@H](Oc1nnn[nH]1)[C@]1(CNO)C[C@@H]2CCN[C@H](C)[C@@H]2N1

conformer: shape | energy above the lowest (eV)
- 1: C1-C2-O3-C4 176°; C2-O3-C4-O5 71°; O3-C4-O5-C6 -137°; C4-O5-C6-N7 160°; O3-C4-C11-C12 84°; C15 on C16 equatorial; C21 on C20 equatorial; N23 on C22 axial; hydrogen bond N10-H···O14 2.00 Å; hydrogen bond N13-H···N23 2.22 Å | 0.000
- 2: C1-C2-O3-C4 -88°; C2-O3-C4-O5 91°; O3-C4-O5-C6 -112°; C4-O5-C6-N7 -3°; O3-C4-C11-C12 -65°; C15 on C16 equatorial; C21 on C20 equatorial; N23 on C22 axial; hydrogen bond O14-H···O3 1.91 Å | 0.006
- 3: C1-C2-O3-C4 71°; C2-O3-C4-O5 81°; O3-C4-O5-C6 -111°; C4-O5-C6-N7 0°; O3-C4-C11-C12 -57°; C15 on C16 equatorial; C21 on C20 equatorial; N23 on C22 axial | 0.030
- 4: C1-C2-O3-C4 178°; C2-O3-C4-O5 70°; O3-C4-O5-C6 -139°; C4-O5-C6-N7 129°; O3-C4-C11-C12 52°; C15 on C16 equatorial; C21 on C20 equatorial; N23 on C22 axial; hydrogen bond N10-H···N23 1.99 Å | 0.083
- 5: C1-C2-O3-C4 90°; C2-O3-C4-O5 69°; O3-C4-O5-C6 26°; C4-O5-C6-N7 11°; O3-C4-C11-C12 70°; C15 on C16 equatorial; C21 on C20 equatorial; N23 on C22 axial; hydrogen bond N13-H···N23 2.28 Å | 0.152

CCO[C@@H](Oc1nnn[nH]1)[C@]1(CNO)C[C@H]2CCN[C@@H](C)[C@@H]2N1

- 1: C1-C2-O3-C4 -129°; C2-O3-C4-O5 70°; O3-C4-O5-C6 -139°; C4-O5-C6-N7 129°; O3-C4-C11-C12 55°; C15 on C16 equatorial; C21 on C20 equatorial; N23 on C22 equatorial; hydrogen bond N10-H···N23 1.98 Å | 0.000
- 2: C1-C2-O3-C4 177°; C2-O3-C4-O5 74°; O3-C4-O5-C6 -141°; C4-O5-C6-N7 -8°; O3-C4-C11-C12 53°; C15 on C16 equatorial; C21 on C20 equatorial; N23 on C22 equatorial; hydrogen bond N13-H···N23 2.24 Å; hydrogen bond N23-H···N7 2.21 Å | 0.117
- 3: C1-C2-O3-C4 -100°; C2-O3-C4-O5 72°; O3-C4-O5-C6 -132°; C4-O5-C6-N7 26°; O3-C4-C11-C12 61°; C15 on C16 equatorial; C21 on C20 equatorial; N23 on C22 equatorial; hydrogen bond N13-H···O3 2.15 Å | 0.161
- 4: C1-C2-O3-C4 117°; C2-O3-C4-O5 71°; O3-C4-O5-C6 49°; C4-O5-C6-N7 167°; O3-C4-C11-C12 -175°; C15 on C16 equatorial; C21 on C20 equatorial; N23 on C22 equatorial | 0.222
- 5: C1-C2-O3-C4 178°; C2-O3-C4-O5 64°; O3-C4-O5-C6 44°; C4-O5-C6-N7 -1°; O3-C4-C11-C12 180°; C15 on C16 equatorial; C21 on C20 equatorial; N23 on C22 equatorial; hydrogen bond O14-H···N23 1.88 Å; hydrogen bond N23-H···N7 2.08 Å | 0.278

CCO[C@@H]([N+](=O)[O-])[Si](C)(C)c1cncn1C(=O)O

- 1: C1-C2-O3-C4 -180°; C2-O3-C4-N5 74°; O3-C4-N5-O6 -164°; O3-C4-Si8-C9 -47°; C4-Si8-C11-C12 121° | 0.000
- 2: C1-C2-O3-C4 82°; C2-O3-C4-N5 77°; O3-C4-N5-O6 16°; O3-C4-Si8-C9 73°; C4-Si8-C11-C12 122° | 0.042
- 3: C1-C2-O3-C4 -178°; C2-O3-C4-N5 74°; O3-C4-N5-O6 -166°; O3-C4-Si8-C9 -176°; C4-Si8-C11-C12 -1° | 0.078
- 4: C1-C2-O3-C4 178°; C2-O3-C4-N5 72°; O3-C4-N5-O6 24°; O3-C4-Si8-C9 -51°; C4-Si8-C11-C12 -1° | 0.084
- 5: C1-C2-O3-C4 -179°; C2-O3-C4-N5 76°; O3-C4-N5-O6 -172°; O3-C4-Si8-C9 -166°; C4-Si8-C11-C12 111° | 0.100

CCO[C@@H](c1nccs1)[C@@H]1CCCC[C@@]1(C)C(C)(C)C

- 1: C1-C2-O3-C4 179°; C2-O3-C4-C5 68°; O3-C4-C5-N6 -124°; O3-C4-C10-C11 -61°; C14-C15-C17-C18 -157°; C4 on C10 equatorial; C16 on C15 axial; C17 on C15 equatorial | 0.000
- 2: C1-C2-O3-C4 67°; C2-O3-C4-C5 65°; O3-C4-C5-N6 -133°; O3-C4-C10-C11 -161°; C14-C15-C17-C18 -49° | 0.123
- 3: C1-C2-O3-C4 171°; C2-O3-C4-C5 62°; O3-C4-C5-N6 43°; O3-C4-C10-C11 -136°; C14-C15-C17-C18 75°; C4 on C10 equatorial; C16 on C15 axial; C17 on C15 equatorial | 0.147
- 4: C1-C2-O3-C4 67°; C2-O3-C4-C5 58°; O3-C4-C5-N6 58°; O3-C4-C10-C11 -65°; C14-C15-C17-C18 -157°; C4 on C10 equatorial; C16 on C15 axial; C17 on C15 equatorial | 0.158
- 5: C1-C2-O3-C4 -172°; C2-O3-C4-C5 93°; O3-C4-C5-N6 -175°; O3-C4-C10-C11 95°; C14-C15-C17-C18 77°; C4 on C10 equatorial; C16 on C15 axial; C17 on C15 equatorial | 0.238